**Bonds broken and formed, computed (isolated molecules, 298.15 K, bond dissociation enthalpies in kJ/mol, machine-learned potential, ±1.8 kJ/mol)**

FCOCCl + C → CCOCCl + F: ΔH -20.0 kJ/mol
  broken: C-F in FCOCCl 486.5, C-H in C 438.0
  formed: C-C in CCOCCl 374.2, F-H in F 570.3